# Molecules in contact (computed, isolated molecules, best geometry found, against the relaxed molecules far apart, machine-learned potential, ±0.1 kcal/mol)

pair: binding energy (kcal/mol), closest contact
COCC(O)O with CC: 2.0, H···H 2.26 Å
CN with CF: 3.3, H···F 2.37 Å
[SiH3]c1ccco1 with C#N: 3.8, C···H 2.52 Å
N#CC[SiH2]CF with CS: 4.9, N···H 2.66 Å
BrC1C=CC=C1 with CC#N: 4.9, Br···H 2.97 Å
C#C[C@@H]1C=N1 with CN: 5.1, H···N 2.64 Å
Cl with C=O: 5.5, H···O 1.89 Å
N[C@@H]1CC1=O with C1CCOC1: 7.6, H···O 2.03 Å
CSC(=O)C[SiH3] with CO: 7.8, O···H 1.92 Å
CC(=O)C(N)=O with C1CCOC1: 8.0, H···O 1.89 Å
CNC with ClCl: 8.7, N···Cl 2.33 Å
F with CC(=O)O: 9.8, H···O 1.68 Å

22
COCC(O)O and CC, binding energy 2.0 kcal/mol
C 0.1288 1.0531 -1.7563
O 0.4208 -0.1196 -1.0274
C -0.2589 -1.2486 -1.5420
C 0.1119 -2.4075 -0.6372
O 1.4926 -2.6412 -0.6874
O -0.3534 -2.1770 0.6635
H 0.4212 0.9426 -2.8036
H 0.6917 1.8653 -1.3071
H -0.9391 1.2836 -1.7090
H 0.0587 -1.4524 -2.5687
H -1.3408 -1.0857 -1.5211
H -0.3636 -3.3247 -0.9746
H 1.9278 -1.7892 -0.5871
H -0.1456 -1.2643 0.8871
C -0.7868 1.0489 2.0949
C 0.3258 2.0431 1.7963
H -0.4088 0.1872 2.6457
H -1.5714 1.4998 2.7003
H -1.2487 0.6867 1.1763
H -0.0559 2.9092 1.2564
H 1.1054 1.5871 1.1874
H 0.7882 2.4039 2.7137

12
CN and CF, binding energy 3.3 kcal/mol
C 1.3720 0.8604 -0.5020
N 1.0338 -0.5415 -0.7375
H 0.5406 1.3462 0.0049
H 2.2695 1.0184 0.1021
H 1.5129 1.3611 -1.4577
H 0.8908 -1.0098 0.1474
H 1.8006 -1.0115 -1.1977
C -1.9361 -0.3913 0.6777
F -0.9349 -0.6414 1.6091
H -1.4885 -0.4045 -0.3120
H -2.6910 -1.1674 0.7698
H -2.3697 0.5812 0.8959

15
[SiH3]c1ccco1 and C#N, binding energy 3.8 kcal/mol
Si 2.1515 -0.8399 0.0636
C 0.6420 0.1628 -0.3485
C -0.3102 0.0343 -1.3174
C -1.2546 1.0900 -1.1251
C -0.8094 1.7927 -0.0525
O 0.3328 1.2510 0.4359
H 3.3667 -0.0206 -0.0899
H 2.0683 -1.3398 1.4453
H 2.1696 -1.9559 -0.8970
H -0.3327 -0.7301 -2.0746
H -2.1338 1.3029 -1.7067
H -1.1708 2.6683 0.4551
C -1.5757 -1.1155 1.7213
N -1.4313 -2.0145 2.4296
H -1.7125 -0.2857 1.0610